**Computed effects of one substituent (isolated molecules, 298.15 K, ±3 kJ/mol)**

**Addition of hydrogen cyanide to the carbonyl group with C#N**

{"substituent": "vinyl", "molecule": "C=CCC(=O)CC(C)C", "product": "C=CCC(O)(C#N)CC(C)C", "reaction_enthalpy_kj_per_mol": -47.4}
{"substituent": "bromo", "molecule": "CC(C)CC(=O)CBr", "product": "CC(C)CC(O)(C#N)CBr", "reaction_enthalpy_kj_per_mol": -46.1}
{"substituent": "phenyl", "molecule": "CC(C)CC(=O)Cc1ccccc1", "product": "CC(C)CC(O)(C#N)Cc1ccccc1", "reaction_enthalpy_kj_per_mol": -45.1}
{"substituent": "acetoxy", "molecule": "CC(=O)OCC(=O)CC(C)C", "product": "CC(=O)OCC(O)(C#N)CC(C)C", "reaction_enthalpy_kj_per_mol": -44.4}
{"substituent": "ethynyl", "molecule": "C#CCC(=O)CC(C)C", "product": "C#CCC(O)(C#N)CC(C)C", "reaction_enthalpy_kj_per_mol": -43.7}
{"substituent": "methylthio", "molecule": "CSCC(=O)CC(C)C", "product": "CSCC(O)(C#N)CC(C)C", "reaction_enthalpy_kj_per_mol": -43.7}
{"substituent": "hydroxy", "molecule": "CC(C)CC(=O)CO", "product": "CC(C)CC(O)(C#N)CO", "reaction_enthalpy_kj_per_mol": -41.3}
{"substituent": "mercapto", "molecule": "CC(C)CC(=O)CS", "product": "CC(C)CC(O)(C#N)CS", "reaction_enthalpy_kj_per_mol": -40.5}
{"substituent": "methylsulfonyl", "molecule": "CC(C)CC(=O)CS(C)(=O)=O", "product": "CC(C)CC(O)(C#N)CS(C)(=O)=O", "reaction_enthalpy_kj_per_mol": -39.7}
{"substituent": "benzyl", "molecule": "CC(C)CC(=O)CCc1ccccc1", "product": "CC(C)CC(O)(C#N)CCc1ccccc1", "reaction_enthalpy_kj_per_mol": -38.1}
{"substituent": "4-(trifluoromethyl)phenyl", "molecule": "CC(C)CC(=O)Cc1ccc(C(F)(F)F)cc1", "product": "CC(C)CC(O)(C#N)Cc1ccc(C(F)(F)F)cc1", "reaction_enthalpy_kj_per_mol": -37.3}
{"substituent": "isopropyl", "molecule": "CC(C)CC(=O)CC(C)C", "product": "CC(C)CC(O)(C#N)CC(C)C", "reaction_enthalpy_kj_per_mol": -31.0}

**Bond dissociation enthalpy**

{"substituent": "cyclopropyl", "molecule": "O=C(CC1CC1)c1cccc(-c2ccccc2)c1", "product": "O=C(CC1CC1)c1[c]ccc(-c2ccccc2)c1 + [H]", "bond_dissociation_enthalpy_kj_per_mol": 467.5}
{"substituent": "methyl", "molecule": "CCC(=O)c1cccc(-c2ccccc2)c1", "product": "CCC(=O)c1[c]ccc(-c2ccccc2)c1 + [H]", "bond_dissociation_enthalpy_kj_per_mol": 468.6}
{"substituent": "mercapto", "molecule": "O=C(CS)c1cccc(-c2ccccc2)c1", "product": "O=C(CS)c1[c]ccc(-c2ccccc2)c1 + [H]", "bond_dissociation_enthalpy_kj_per_mol": 469.2}
{"substituent": "fluoro", "molecule": "O=C(CF)c1cccc(-c2ccccc2)c1", "product": "O=C(CF)c1[c]ccc(-c2ccccc2)c1 + [H]", "bond_dissociation_enthalpy_kj_per_mol": 469.2}
{"substituent": "methoxy", "molecule": "COCC(=O)c1cccc(-c2ccccc2)c1", "product": "COCC(=O)c1[c]ccc(-c2ccccc2)c1 + [H]", "bond_dissociation_enthalpy_kj_per_mol": 469.8}
{"substituent": "carboxy", "molecule": "O=C(O)CC(=O)c1cccc(-c2ccccc2)c1", "product": "O=C(O)CC(=O)c1[c]ccc(-c2ccccc2)c1 + [H]", "bond_dissociation_enthalpy_kj_per_mol": 470.3}
{"substituent": "hydroxy", "molecule": "O=C(CO)c1cccc(-c2ccccc2)c1", "product": "O=C(CO)c1[c]ccc(-c2ccccc2)c1 + [H]", "bond_dissociation_enthalpy_kj_per_mol": 470.5}
{"substituent": "nitro", "molecule": "O=C(C[N+](=O)[O-])c1cccc(-c2ccccc2)c1", "product": "O=C(C[N+](=O)[O-])c1[c]ccc(-c2ccccc2)c1 + [H]", "bond_dissociation_enthalpy_kj_per_mol": 470.5}
{"substituent": "bromo", "molecule": "O=C(CBr)c1cccc(-c2ccccc2)c1", "product": "O=C(CBr)c1[c]ccc(-c2ccccc2)c1 + [H]", "bond_dissociation_enthalpy_kj_per_mol": 471.1}
{"substituent": "chloro", "molecule": "O=C(CCl)c1cccc(-c2ccccc2)c1", "product": "O=C(CCl)c1[c]ccc(-c2ccccc2)c1 + [H]", "bond_dissociation_enthalpy_kj_per_mol": 471.6}
{"substituent": "carbamoyl", "molecule": "NC(=O)CC(=O)c1cccc(-c2ccccc2)c1", "product": "NC(=O)CC(=O)c1[c]ccc(-c2ccccc2)c1 + [H]", "bond_dissociation_enthalpy_kj_per_mol": 472.2}
{"substituent": "cyano", "molecule": "N#CCC(=O)c1cccc(-c2ccccc2)c1", "product": "N#CCC(=O)c1[c]ccc(-c2ccccc2)c1 + [H]", "bond_dissociation_enthalpy_kj_per_mol": 472.8}

**Deprotonation enthalpy**

{"substituent": "nitro", "molecule": "O=[N+]([O-])C1CCCC1", "product": "O=[N+]([O-])[C-]1CCCC1", "deprotonation_enthalpy_kj_per_mol": 1487.2}
{"substituent": "formyl", "molecule": "O=CC1CCCC1", "product": "O=C[C-]1CCCC1", "deprotonation_enthalpy_kj_per_mol": 1529.3}
{"substituent": "acetyl", "molecule": "CC(=O)C1CCCC1", "product": "CC(=O)[C-]1CCCC1", "deprotonation_enthalpy_kj_per_mol": 1540.7}
{"substituent": "carboxy", "molecule": "O=C(O)C1CCCC1", "product": "O=C(O)[C-]1CCCC1", "deprotonation_enthalpy_kj_per_mol": 1544.9}
{"substituent": "methylsulfonyl", "molecule": "CS(=O)(=O)C1CCCC1", "product": "CS(=O)(=O)[C-]1CCCC1", "deprotonation_enthalpy_kj_per_mol": 1554.8}
{"substituent": "methoxycarbonyl", "molecule": "COC(=O)C1CCCC1", "product": "COC(=O)[C-]1CCCC1", "deprotonation_enthalpy_kj_per_mol": 1556.8}
{"substituent": "carbamoyl", "molecule": "NC(=O)C1CCCC1", "product": "NC(=O)[C-]1CCCC1", "deprotonation_enthalpy_kj_per_mol": 1568.7}
{"substituent": "cyano", "molecule": "N#CC1CCCC1", "product": "N#C[C-]1CCCC1", "deprotonation_enthalpy_kj_per_mol": 1574.1}